## Geometry and vibrations of CC(=O)c1ccc(C(N)=O)cc1C#N, C10H8N2O2, calculated (isolated molecules, Å, at the energy minimum)

22
CC(=O)c1ccc(C(N)=O)cc1C#N C10H8N2O2
O 3.471 0.688 0.339
N -3.853 0.138 0.617
N 0.457 -1.650 -2.985
H 2.660 -2.053 -0.997
H -0.690 1.691 2.404
C 0.166 -0.334 -0.770
C 0.881 0.883 1.174
C -1.472 0.622 0.733
H -3.632 -0.758 0.228
H 4.238 -1.219 -1.031
C -1.166 -0.092 -0.418
C 2.687 -0.035 -0.239
H 2.971 -0.825 -2.208
C 3.169 -1.107 -1.175
O -3.121 1.830 1.927
H -4.779 0.271 0.983
C 1.212 0.151 0.031
C -0.437 1.118 1.524
C 0.367 -1.060 -1.992
C -2.879 0.921 1.160
H -1.943 -0.444 -1.082
H 1.692 1.265 1.776

Harmonic vibrations (cm^-1): 29, 49, 75, 127, 135, 168, 216, 224, 266, 286, 365, 376, 386, 427, 458, 471, 504, 539, 581, 596, 613, 644, 681, 720, 741, 774, 889, 909, 924, 981, 1020, 1046, 1075, 1097, 1143, 1152, 1209, 1271, 1302, 1331, 1390, 1402, 1423, 1471, 1488, 1524, 1605, 1629, 1652, 1746, 1764, 2278, 3056, 3131, 3167, 3198, 3210, 3222, 3600, 3732
Zero-point energy: 102.2 kcal/mol
Entropy at 298.15 K (vibrations below 60 cm^-1 counted as 60): 470.7 J/(mol K)
Rotational constants (GHz): 1.308, 0.433, 0.330